Computed positions (Å) and forces (eV/Å, ±0.009), one bond to hydrogen stretched or pressed. Atoms in the order of the SMILES, hydrogens last

| molecule | bond | relaxed length (Å) | length (Å) | force on H, away from its neighbour (eV/Å) | energy above the relaxed shape (eV) |
| --- | --- | --- | --- | --- | --- |
| CO[C@@H]1C=CCC[C@H]1CCl | C1–H12 | 1.094 | 1.007 | 3.603 | 0.144 |
| C=C(C)/C(C)=C\C | C6–H16 | 1.086 | 0.999 | 3.813 | 0.153 |
| O=C(C[C@@H]1CO1)NC[C@H]1CO1 | C8–H19 | 1.088 | 1.414 | -4.603 | 1.010 |
| N#C[C@@H](F)C[SiH3] | C5–H8 | 1.090 | 1.418 | -4.474 | 0.992 |
| C=C(C)[C@H]1C=C[C@@H](OC(C)=O)C=C1 | C3–H16 | 1.090 | 1.003 | 3.720 | 0.150 |
| CCC(=O)SCC=O | C6–H14 | 1.086 | 0.999 | 3.816 | 0.153 |
| CP(C)COC(=N)CP(C)C | C3–H16 | 1.090 | 0.959 | 6.362 | 0.364 |
| OCCc1ccnc(CCl)n1 | C2–H14 | 1.094 | 1.006 | 3.628 | 0.146 |

## CO[C@@H]1C=CCC[C@H]1CCl

| atom | x (Å) | y (Å) | z (Å) | Fx (eV/Å) | Fy (eV/Å) | Fz (eV/Å) |
| --- | --- | --- | --- | --- | --- | --- |
| C1 | -0.999 | -2.193 | -1.775 | 2.290 | 1.002 | -2.279 |
| O2 | 0.064 | -1.548 | -1.108 | 0.119 | 0.042 | 0.018 |
| C3 | -0.353 | -0.384 | -0.404 | -0.015 | -0.018 | 0.006 |
| C4 | -0.426 | 0.802 | -1.324 | -0.015 | -0.026 | -0.021 |
| C5 | 0.034 | 2.012 | -1.003 | -0.004 | 0.028 | 0.005 |
| C6 | 0.648 | 2.332 | 0.327 | -0.005 | -0.009 | 0.018 |
| C7 | 0.403 | 1.221 | 1.343 | 0.008 | 0.011 | -0.032 |
| C8 | 0.646 | -0.146 | 0.716 | -0.014 | -0.013 | 0.007 |
| C9 | 0.656 | -1.282 | 1.721 | 0.026 | 0.009 | 0.024 |
| Cl10 | -0.900 | -1.434 | 2.604 | 0.001 | -0.004 | 0.004 |
| H11 | -1.469 | -1.543 | -2.518 | 0.063 | 0.012 | -0.071 |
| H12 | -1.704 | -2.493 | -1.122 | -2.491 | -1.079 | 2.369 |
| H13 | -0.582 | -3.058 | -2.281 | 0.038 | 0.023 | -0.046 |
| H14 | -1.340 | -0.579 | 0.036 | 0.007 | 0.015 | 0.006 |
| H15 | -0.864 | 0.633 | -2.301 | 0.007 | 0.009 | 0.010 |
| H16 | -0.026 | 2.812 | -1.732 | 0.004 | -0.002 | -0.002 |
| H17 | 1.722 | 2.489 | 0.193 | 0.011 | 0.003 | 0.001 |
| H18 | 0.250 | 3.278 | 0.699 | 0.001 | -0.006 | -0.002 |
| H19 | 1.048 | 1.351 | 2.214 | 0.001 | 0.002 | 0.007 |
| H20 | -0.627 | 1.269 | 1.699 | -0.008 | 0.001 | 0.005 |
| H21 | 1.641 | -0.153 | 0.255 | -0.002 | -0.002 | -0.002 |
| H22 | 1.417 | -1.124 | 2.481 | -0.020 | 0.002 | -0.021 |
| H23 | 0.819 | -2.233 | 1.226 | -0.001 | -0.002 | -0.005 |

## C=C(C)/C(C)=C\C

| atom | x (Å) | y (Å) | z (Å) | Fx (eV/Å) | Fy (eV/Å) | Fz (eV/Å) |
| --- | --- | --- | --- | --- | --- | --- |
| C1 | -0.806 | 1.541 | 0.816 | 0.001 | 0.003 | 0.019 |
| C2 | 0.226 | 0.746 | 0.515 | 0.020 | 0.012 | -0.030 |
| C3 | 1.519 | 0.820 | 1.279 | -0.002 | -0.023 | -0.012 |
| C4 | 0.166 | -0.212 | -0.616 | 0.014 | 0.083 | 0.126 |
| C5 | 1.294 | -0.124 | -1.611 | -0.023 | -0.030 | 0.010 |
| C6 | -0.801 | -1.129 | -0.762 | -0.222 | 2.139 | 2.927 |
| C7 | -1.950 | -1.400 | 0.157 | 0.013 | 0.052 | 0.036 |
| H8 | -0.747 | 2.246 | 1.635 | 0.000 | -0.005 | -0.006 |
| H9 | -1.723 | 1.510 | 0.245 | -0.004 | 0.001 | -0.006 |
| H10 | 1.793 | -0.161 | 1.671 | -0.006 | 0.009 | -0.001 |
| H11 | 2.337 | 1.146 | 0.635 | 0.000 | 0.008 | 0.005 |
| H12 | 1.438 | 1.518 | 2.108 | 0.004 | 0.002 | 0.010 |
| H13 | 2.245 | -0.407 | -1.157 | 0.003 | 0.004 | 0.001 |
| H14 | 1.114 | -0.786 | -2.455 | 0.004 | -0.003 | -0.013 |
| H15 | 1.405 | 0.895 | -1.985 | -0.003 | 0.004 | -0.009 |
| H16 | -0.746 | -1.717 | -1.568 | 0.217 | -2.245 | -3.075 |
| H17 | -1.846 | -0.876 | 1.103 | -0.013 | -0.007 | 0.017 |
| H18 | -2.032 | -2.469 | 0.354 | 0.005 | -0.008 | -0.002 |
| H19 | -2.894 | -1.090 | -0.296 | -0.006 | 0.003 | 0.005 |

## O=C(C[C@@H]1CO1)NC[C@H]1CO1

| atom | x (Å) | y (Å) | z (Å) | Fx (eV/Å) | Fy (eV/Å) | Fz (eV/Å) |
| --- | --- | --- | --- | --- | --- | --- |
| O1 | 0.350 | 1.753 | -1.043 | 0.120 | 0.021 | 0.043 |
| C2 | 0.272 | 1.267 | 0.073 | 0.035 | 0.042 | -0.074 |
| C3 | 1.486 | 1.137 | 0.970 | -0.019 | 0.012 | -0.010 |
| C4 | 2.429 | 0.059 | 0.498 | -0.003 | 0.006 | 0.000 |
| C5 | 2.578 | -0.323 | -0.903 | 0.036 | -0.011 | -0.007 |
| O6 | 1.824 | -1.141 | 0.012 | -0.014 | -0.017 | 0.002 |
| N7 | -0.888 | 0.815 | 0.609 | -0.085 | 0.177 | -0.408 |
| C8 | -2.099 | 0.712 | -0.169 | 0.561 | 1.442 | -3.241 |
| C9 | -2.522 | -0.723 | -0.345 | 0.036 | 0.145 | -0.265 |
| C10 | -1.566 | -1.823 | -0.381 | -0.018 | -0.012 | -0.016 |
| O11 | -2.341 | -1.554 | 0.804 | 0.021 | 0.018 | 0.058 |
| H12 | 1.190 | 0.921 | 1.998 | -0.002 | -0.003 | -0.004 |
| H13 | 2.007 | 2.094 | 0.964 | 0.010 | 0.005 | 0.002 |
| H14 | 3.272 | -0.118 | 1.156 | 0.009 | -0.003 | 0.003 |
| H15 | 3.512 | -0.764 | -1.226 | -0.013 | 0.007 | 0.009 |
| H16 | 1.987 | 0.187 | -1.649 | -0.010 | 0.005 | -0.009 |
| H17 | -0.850 | 0.281 | 1.460 | -0.032 | -0.055 | 0.022 |
| H18 | -2.903 | 1.259 | 0.325 | 0.048 | 0.135 | -0.240 |
| H19 | -1.853 | 1.315 | -1.424 | -0.714 | -1.945 | 4.111 |
| H20 | -3.479 | -0.857 | -0.840 | 0.027 | 0.015 | 0.019 |
| H21 | -0.507 | -1.619 | -0.288 | 0.008 | 0.007 | 0.000 |
| H22 | -1.841 | -2.736 | -0.893 | 0.002 | 0.006 | 0.006 |

## N#C[C@@H](F)C[SiH3]

| atom | x (Å) | y (Å) | z (Å) | Fx (eV/Å) | Fy (eV/Å) | Fz (eV/Å) |
| --- | --- | --- | --- | --- | --- | --- |
| N1 | 0.557 | 2.269 | 1.654 | 0.025 | 0.030 | 0.017 |
| C2 | -0.146 | 1.454 | 1.233 | -0.024 | -0.045 | -0.006 |
| C3 | -0.998 | 0.385 | 0.681 | -0.037 | 0.326 | -0.249 |
| F4 | -2.283 | 0.884 | 0.558 | 0.014 | -0.023 | 0.051 |
| C5 | -0.495 | -0.104 | -0.658 | 0.132 | 2.815 | -2.317 |
| Si6 | 1.203 | -0.922 | -0.625 | 0.063 | 0.223 | -0.162 |
| H7 | -1.039 | -0.426 | 1.410 | 0.013 | -0.059 | -0.057 |
| H8 | -0.478 | 0.983 | -1.569 | -0.084 | -3.427 | 2.875 |
| H9 | -1.216 | -0.835 | -1.028 | -0.046 | 0.209 | -0.191 |
| H10 | 2.247 | 0.057 | -0.277 | -0.012 | -0.025 | 0.008 |
| H11 | 1.459 | -1.483 | -1.963 | -0.004 | -0.017 | 0.009 |
| H12 | 1.192 | -2.007 | 0.375 | -0.038 | -0.007 | 0.021 |

## C=C(C)[C@H]1C=C[C@@H](OC(C)=O)C=C1

| atom | x (Å) | y (Å) | z (Å) | Fx (eV/Å) | Fy (eV/Å) | Fz (eV/Å) |
| --- | --- | --- | --- | --- | --- | --- |
| C1 | -0.140 | -3.897 | -0.633 | 0.001 | 0.002 | -0.001 |
| C2 | -0.267 | -2.581 | -0.455 | 0.033 | -0.072 | -0.079 |
| C3 | -1.600 | -1.914 | -0.290 | 0.149 | -1.606 | -3.087 |
| C4 | 0.956 | -1.679 | -0.414 | 0.005 | -0.006 | -0.023 |
| C5 | 0.925 | -0.699 | -1.551 | 0.006 | 0.007 | 0.041 |
| C6 | 0.950 | 0.624 | -1.394 | -0.003 | -0.003 | -0.024 |
| C7 | 1.033 | 1.286 | -0.061 | 0.026 | 0.021 | -0.008 |
| O8 | -0.165 | 2.110 | 0.054 | -0.013 | 0.000 | 0.003 |
| C9 | -0.086 | 3.135 | 0.922 | 0.019 | 0.005 | 0.009 |
| C10 | -1.379 | 3.892 | 0.970 | -0.019 | -0.010 | -0.001 |
| O11 | 0.896 | 3.389 | 1.573 | -0.020 | -0.005 | -0.010 |
| C12 | 1.099 | 0.325 | 1.080 | 0.005 | -0.016 | 0.017 |
| C13 | 1.069 | -0.997 | 0.917 | -0.008 | 0.013 | -0.004 |
| H14 | -1.005 | -4.544 | -0.664 | -0.004 | 0.002 | -0.004 |
| H15 | 0.831 | -4.358 | -0.751 | 0.014 | -0.002 | 0.008 |
| H16 | -1.653 | -1.441 | 0.593 | -0.193 | 1.744 | 3.280 |
| H17 | -2.407 | -2.641 | -0.347 | 0.010 | -0.018 | -0.060 |
| H18 | -1.752 | -1.157 | -1.060 | 0.003 | -0.056 | -0.058 |
| H19 | 1.828 | -2.329 | -0.544 | -0.013 | 0.010 | 0.005 |
| H20 | 0.868 | -1.120 | -2.547 | -0.002 | -0.009 | -0.016 |
| H21 | 0.913 | 1.279 | -2.255 | 0.000 | -0.005 | 0.009 |
| H22 | 1.882 | 1.971 | -0.019 | -0.011 | -0.012 | 0.003 |
| H23 | -1.256 | 4.779 | 1.581 | 0.005 | 0.009 | 0.005 |
| H24 | -1.694 | 4.161 | -0.035 | 0.004 | -0.001 | 0.001 |
| H25 | -2.150 | 3.254 | 1.399 | 0.007 | 0.005 | -0.005 |
| H26 | 1.187 | 0.759 | 2.068 | -0.001 | 0.001 | -0.003 |
| H27 | 1.122 | -1.646 | 1.784 | -0.003 | 0.001 | 0.002 |

## CCC(=O)SCC=O

| atom | x (Å) | y (Å) | z (Å) | Fx (eV/Å) | Fy (eV/Å) | Fz (eV/Å) |
| --- | --- | --- | --- | --- | --- | --- |
| C1 | -0.551 | 1.459 | 2.333 | 0.023 | 0.013 | 0.000 |
| C2 | -1.074 | 1.131 | 0.946 | -0.014 | 0.000 | -0.006 |
| C3 | -0.300 | 0.015 | 0.286 | 0.028 | -0.034 | 0.010 |
| O4 | 0.550 | -0.643 | 0.832 | -0.032 | 0.024 | -0.018 |
| S5 | -0.778 | -0.256 | -1.414 | 0.010 | 0.031 | 0.038 |
| C6 | 0.310 | -1.644 | -1.793 | 1.578 | 1.939 | 2.663 |
| C7 | 1.661 | -1.141 | -2.232 | 0.021 | 0.065 | 0.101 |
| O8 | 2.173 | -1.450 | -3.278 | -0.007 | -0.025 | -0.033 |
| H9 | 0.493 | 1.765 | 2.291 | -0.023 | -0.004 | 0.002 |
| H10 | -1.132 | 2.269 | 2.769 | -0.001 | 0.001 | 0.000 |
| H11 | -0.616 | 0.594 | 2.986 | 0.005 | -0.010 | 0.001 |
| H12 | -2.120 | 0.820 | 0.979 | 0.004 | 0.000 | 0.000 |
| H13 | -1.037 | 1.998 | 0.285 | 0.002 | 0.008 | -0.002 |
| H14 | -0.112 | -2.183 | -2.521 | -1.626 | -2.052 | -2.776 |
| H15 | 0.414 | -2.232 | -0.881 | 0.023 | 0.041 | 0.027 |
| H16 | 2.157 | -0.453 | -1.527 | 0.006 | 0.003 | -0.009 |

## CP(C)COC(=N)CP(C)C

| atom | x (Å) | y (Å) | z (Å) | Fx (eV/Å) | Fy (eV/Å) | Fz (eV/Å) |
| --- | --- | --- | --- | --- | --- | --- |
| C1 | 2.835 | 0.348 | 1.240 | 0.005 | -0.025 | -0.023 |
| P2 | 2.365 | -1.145 | 2.196 | 0.027 | 0.071 | -0.019 |
| C3 | 1.298 | -0.378 | 3.476 | 2.821 | 4.375 | -3.116 |
| C4 | 1.060 | -1.811 | 1.078 | -0.004 | -0.001 | -0.006 |
| O5 | 0.089 | -0.817 | 0.764 | -0.030 | -0.006 | -0.016 |
| C6 | -0.830 | -1.116 | -0.194 | 0.032 | 0.000 | 0.027 |
| N7 | -0.976 | -2.211 | -0.820 | -0.015 | 0.002 | -0.014 |
| C8 | -1.677 | 0.078 | -0.484 | 0.011 | -0.004 | -0.004 |
| P9 | -0.762 | 1.304 | -1.538 | -0.006 | 0.000 | -0.002 |
| C10 | -2.137 | 2.499 | -1.772 | 0.000 | -0.022 | -0.013 |
| C11 | -0.859 | 0.422 | -3.143 | -0.035 | 0.011 | 0.008 |
| H12 | 3.481 | 0.967 | 1.860 | 0.008 | 0.005 | 0.003 |
| H13 | 1.965 | 0.926 | 0.931 | 0.004 | -0.005 | 0.005 |
| H14 | 3.402 | 0.053 | 0.358 | -0.003 | 0.009 | 0.000 |
| H15 | 1.928 | 0.177 | 4.170 | 0.039 | 0.070 | -0.075 |
| H16 | 0.848 | -1.065 | 3.972 | -2.975 | -4.568 | 3.279 |
| H17 | 0.560 | 0.293 | 3.040 | 0.077 | 0.070 | -0.046 |
| H18 | 1.547 | -2.163 | 0.163 | 0.010 | 0.002 | 0.001 |
| H19 | 0.581 | -2.667 | 1.562 | 0.000 | -0.001 | -0.006 |
| H20 | -0.311 | -2.919 | -0.522 | 0.004 | -0.001 | 0.009 |
| H21 | -1.925 | 0.580 | 0.451 | -0.008 | 0.006 | 0.007 |
| H22 | -2.589 | -0.245 | -0.984 | -0.002 | -0.002 | -0.004 |
| H23 | -1.843 | 3.239 | -2.515 | -0.004 | 0.005 | 0.002 |
| H24 | -3.051 | 2.005 | -2.108 | 0.011 | 0.008 | 0.007 |
| H25 | -2.336 | 3.021 | -0.837 | 0.000 | 0.008 | 0.006 |
| H26 | -0.268 | -0.490 | -3.093 | 0.017 | -0.016 | -0.001 |
| H27 | -1.887 | 0.155 | -3.397 | 0.005 | 0.003 | 0.005 |
| H28 | -0.449 | 1.058 | -3.926 | 0.009 | 0.003 | -0.013 |

## OCCc1ccnc(CCl)n1

| atom | x (Å) | y (Å) | z (Å) | Fx (eV/Å) | Fy (eV/Å) | Fz (eV/Å) |
| --- | --- | --- | --- | --- | --- | --- |
| O1 | -1.714 | -1.012 | 1.946 | -0.056 | -0.119 | -0.050 |
| C2 | -0.886 | 0.038 | 2.396 | 1.279 | -2.980 | 1.069 |
| C3 | 0.552 | -0.117 | 1.928 | 0.048 | -0.083 | 0.046 |
| C4 | 0.723 | 0.021 | 0.441 | 0.004 | 0.007 | -0.006 |
| C5 | 1.988 | 0.081 | -0.147 | -0.004 | 0.006 | -0.007 |
| C6 | 2.047 | 0.211 | -1.519 | -0.015 | -0.001 | 0.024 |
| N7 | 0.949 | 0.264 | -2.286 | -0.005 | -0.002 | -0.007 |
| C8 | -0.206 | 0.191 | -1.637 | -0.017 | -0.013 | 0.002 |
| C9 | -1.455 | 0.235 | -2.464 | 0.017 | -0.014 | -0.002 |
| Cl10 | -2.314 | -1.328 | -2.364 | 0.008 | 0.011 | -0.003 |
| N11 | -0.374 | 0.083 | -0.314 | 0.003 | 0.010 | -0.003 |
| H12 | -1.767 | -0.913 | 0.989 | -0.006 | 0.003 | 0.028 |
| H13 | -0.912 | 0.009 | 3.484 | 0.036 | -0.056 | 0.007 |
| H14 | -1.244 | 0.931 | 2.101 | -1.317 | 3.202 | -1.086 |
| H15 | 1.187 | 0.622 | 2.423 | 0.014 | 0.008 | 0.002 |
| H16 | 0.919 | -1.102 | 2.227 | 0.005 | 0.017 | -0.010 |
| H17 | 2.885 | 0.034 | 0.453 | 0.008 | -0.004 | 0.001 |
| H18 | 2.995 | 0.275 | -2.037 | 0.011 | -0.001 | -0.008 |
| H19 | -1.207 | 0.410 | -3.503 | -0.003 | 0.004 | -0.002 |
| H20 | -2.139 | 0.991 | -2.091 | -0.008 | 0.004 | 0.005 |